Electron affinities of radicals (computed, gas phase, 298.15 K, from a machine-learned potential, ±1.9 kJ/mol)

| radical | anion | electron affinity (kJ/mol) |
| --- | --- | --- |
| O=Cc1coc([S])n1 | O=Cc1coc([S-])n1 | 306.4 |
| [O]B(O)N1CCSC1O | [O-]B(O)N1CCSC1O | 380.3 |
| [C]#CCCCCCOC | [C-]#CCCCCCOC | 291.1 |
| [NH]Cc1nc(F)cs1 | [NH-]Cc1nc(F)cs1 | 154.5 |
| CCC(C)CC[NH] | CCC(C)CC[NH-] | 76.6 |
| CCCS[CH]C(=O)OC | CCCS[CH-]C(=O)OC | 172.7 |
| Cc1nc([O])co1 | Cc1nc([O-])co1 | 184.4 |
| OC([S])CBr | OC([S-])CBr | 281.1 |